**Computed bond strengths (isolated molecules, 298.15 K, from a machine-learned potential, ±0.6 kcal/mol)**

**CC(=O)N1CCC([N+](=O)[O-])CC1=O**

bond,radicals formed,bond dissociation enthalpy (kcal/mol)
C-N,CC(=O)N1CC[CH]CC1=O + O=[N+][O-],59.0
C-C,[CH3] + O=[C]N1CCC([N+](=O)[O-])CC1=O,89.3
C-H,CC(=O)N1CC[C]([N+](=O)[O-])CC1=O + [H],93.1
C-H,CC(=O)N1[CH]CC([N+](=O)[O-])CC1=O + [H],94.9
C-H,CC(=O)N1CCC([N+](=O)[O-])[CH]C1=O + [H],95.1
C-N,C[C]=O + O=C1CC([N+](=O)[O-])CC[N]1,96.7
C-H,[CH2]C(=O)N1CCC([N+](=O)[O-])CC1=O + [H],97.9
C-H,CC(=O)N1C[CH]C([N+](=O)[O-])CC1=O + [H],100.2

**CC(=O)N1CCCCC1=O**

bond,radicals formed,bond dissociation enthalpy (kcal/mol)
C-C,[CH3] + O=[C]N1CCCCC1=O,88.4
C-H,CC(=O)N1CCC[CH]C1=O + [H],92.0
C-H,CC(=O)N1[CH]CCCC1=O + [H],94.0
C-N,C[C]=O + O=C1CCCC[N]1,95.3
C-H,CC(=O)N1CC[CH]CC1=O + [H],97.4
C-H,[CH2]C(=O)N1CCCCC1=O + [H],97.7
C-H,CC(=O)N1C[CH]CCC1=O + [H],98.5

**CC(=O)NC1CCN(C#N)C(=O)C1**

bond,radicals formed,bond dissociation enthalpy (kcal/mol)
C-C,[CH3] + N#CN1CCC(N[C]=O)CC1=O,89.4
C-H,CC(=O)NC1[CH]C(=O)N(C#N)CC1 + [H],94.0
C-H,CC(=O)NC1C[CH]N(C#N)C(=O)C1 + [H],94.1
C-H,CC(=O)N[C]1CCN(C#N)C(=O)C1 + [H],95.1
C-N,CC([NH])=O + N#CN1CC[CH]CC1=O,95.3
C-N,C[C]=O + N#CN1CCC([NH])CC1=O,96.9
C-H,[CH2]C(=O)NC1CCN(C#N)C(=O)C1 + [H],98.4
C-H,CC(=O)NC1[CH]CN(C#N)C(=O)C1 + [H],101.6
N-H,CC(=O)[N]C1CCN(C#N)C(=O)C1 + [H],107.9
C-N,CC(=O)NC1CC[N]C(=O)C1 + [C]#N,114.2